Conformers, calculated (gas phase, atoms numbered as in the SMILES, hydrogens last, from a machine-learned potential, ±0.004 eV)

C#C/C=C/[C@H]1C[C@H]1Cc1ccccc1

{"conformer": "1", "shape": "C3-C4-C5-C6 151°; C6-C7-C8-C9 157°; C7-C8-C9-C10 -96°", "relative_energy_ev": 0.000}
{"conformer": "2", "shape": "C3-C4-C5-C6 151°; C6-C7-C8-C9 155°; C7-C8-C9-C10 78°", "relative_energy_ev": 0.001}
{"conformer": "3", "shape": "C3-C4-C5-C6 148°; C6-C7-C8-C9 163°; C7-C8-C9-C10 -78°", "relative_energy_ev": 0.002}
{"conformer": "4", "shape": "C3-C4-C5-C6 12°; C6-C7-C8-C9 153°; C7-C8-C9-C10 -107°", "relative_energy_ev": 0.015}
{"conformer": "5", "shape": "C3-C4-C5-C6 17°; C6-C7-C8-C9 151°; C7-C8-C9-C10 -1°", "relative_energy_ev": 0.050}

C#C/C=C/[C@H]1C[C@H]1N(C)C

{"conformer": "1", "shape": "C3-C4-C5-C6 143°; C6-C7-N8-C9 154°", "relative_energy_ev": 0.000}
{"conformer": "2", "shape": "C3-C4-C5-C6 -26°; C6-C7-N8-C9 154°", "relative_energy_ev": 0.089}

C#C/C=C/[C@H]1C[C@H]1OC

{"conformer": "1", "shape": "C3-C4-C5-C6 144°; C6-C7-O8-C9 154°", "relative_energy_ev": 0.000}
{"conformer": "2", "shape": "C3-C4-C5-C6 -22°; C6-C7-O8-C9 154°", "relative_energy_ev": 0.057}

C#C/C=C\[C@H]1C[C@@H]1OC

{"conformer": "1", "shape": "C3-C4-C5-C6 150°; C6-C7-O8-C9 -151°", "relative_energy_ev": 0.000}
{"conformer": "2", "shape": "C3-C4-C5-C6 -34°; C6-C7-O8-C9 -153°", "relative_energy_ev": 0.086}
{"conformer": "3", "shape": "C3-C4-C5-C6 -34°; C6-C7-O8-C9 83°", "relative_energy_ev": 0.110}
{"conformer": "4", "shape": "C3-C4-C5-C6 74°; C6-C7-O8-C9 81°", "relative_energy_ev": 0.142}

C#C/C=C/[C@H]1C[C@H]1c1ccc(Cl)cc1

{"conformer": "1", "shape": "C3-C4-C5-C6 147°; C6-C7-C8-C9 143°", "relative_energy_ev": 0.000}
{"conformer": "2", "shape": "C3-C4-C5-C6 147°; C6-C7-C8-C9 -43°", "relative_energy_ev": 0.001}
{"conformer": "3", "shape": "C3-C4-C5-C6 146°; C6-C7-C8-C9 150°", "relative_energy_ev": 0.002}
{"conformer": "4", "shape": "C3-C4-C5-C6 12°; C6-C7-C8-C9 -30°", "relative_energy_ev": 0.067}

C#C/C=C\[C@H]1C[C@@H]1c1ccc(Cl)cc1

{"conformer": "1", "shape": "C3-C4-C5-C6 147°; C6-C7-C8-C9 -149°", "relative_energy_ev": 0.000}
{"conformer": "2", "shape": "C3-C4-C5-C6 151°; C6-C7-C8-C9 68°", "relative_energy_ev": 0.000}
{"conformer": "3", "shape": "C3-C4-C5-C6 -34°; C6-C7-C8-C9 -131°", "relative_energy_ev": 0.101}
{"conformer": "4", "shape": "C3-C4-C5-C6 73°; C6-C7-C8-C9 146°", "relative_energy_ev": 0.103}